**Conformers of CC(C)N1C[C@H](S)[C@@H]([Si](C)(C)C)C1, calculated (gas phase, atoms numbered as in the SMILES, hydrogens last, ±0.4 kJ/mol)**

{"conformer": "1", "shape": "C1-C2-N4-C5 61°; C5-C6-S7-H24 -55°; C6-C8-Si9-C10 -64°", "delta_e_kj_per_mol": 0.0}
{"conformer": "2", "shape": "C1-C2-N4-C5 179°; C5-C6-S7-H24 -63°; C6-C8-Si9-C10 -57°", "delta_e_kj_per_mol": 1.4}
{"conformer": "3", "shape": "C1-C2-N4-C5 -177°; C5-C6-S7-H24 73°; C6-C8-Si9-C10 176°", "delta_e_kj_per_mol": 3.7}
{"conformer": "4", "shape": "C1-C2-N4-C5 75°; C5-C6-S7-H24 -55°; C6-C8-Si9-C10 -65°", "delta_e_kj_per_mol": 6.5}
{"conformer": "5", "shape": "C1-C2-N4-C5 -72°; C5-C6-S7-H24 69°; C6-C8-Si9-C10 63°", "delta_e_kj_per_mol": 7.5}